Conformers (computed, gas phase, atoms numbered as in the SMILES, hydrogens last, from a machine-learned potential, ±0.4 kJ/mol):

C=CCNC(=O)CCC:

conformer,shape,ΔE (kJ/mol)
1,C1-C2-C3-N4 120°; C2-C3-N4-C5 124°; C3-N4-C5-O6 -1°; N4-C5-C7-C8 139°; C5-C7-C8-C9 -66°,0.0
2,C1-C2-C3-N4 -120°; C2-C3-N4-C5 -124°; C3-N4-C5-O6 -3°; N4-C5-C7-C8 135°; C5-C7-C8-C9 -66°,0.2
3,C1-C2-C3-N4 120°; C2-C3-N4-C5 98°; C3-N4-C5-O6 6°; N4-C5-C7-C8 -136°; C5-C7-C8-C9 -176°,2.0
4,C1-C2-C3-N4 120°; C2-C3-N4-C5 118°; C3-N4-C5-O6 2°; N4-C5-C7-C8 -130°; C5-C7-C8-C9 -176°,2.0
5,C1-C2-C3-N4 121°; C2-C3-N4-C5 86°; C3-N4-C5-O6 8°; N4-C5-C7-C8 73°; C5-C7-C8-C9 59°,4.2

C=CCNC(=O)CCOC:

conformer,shape,ΔE (kJ/mol)
1,C1-C2-C3-N4 121°; C2-C3-N4-C5 109°; C3-N4-C5-O6 4°; N4-C5-C7-C8 -38°; C5-C7-C8-O9 72°; hydrogen bond N4-H···O9 2.04 Å,0.0
2,C1-C2-C3-N4 122°; C2-C3-N4-C5 113°; C3-N4-C5-O6 7°; N4-C5-C7-C8 124°; C5-C7-C8-O9 -68°,3.5
3,C1-C2-C3-N4 120°; C2-C3-N4-C5 97°; C3-N4-C5-O6 4°; N4-C5-C7-C8 -27°; C5-C7-C8-O9 64°; hydrogen bond N4-H···O9 2.00 Å,4.3
4,C1-C2-C3-N4 121°; C2-C3-N4-C5 92°; C3-N4-C5-O6 5°; N4-C5-C7-C8 42°; C5-C7-C8-O9 -68°; hydrogen bond N4-H···O9 2.01 Å,4.8
5,C1-C2-C3-N4 -2°; C2-C3-N4-C5 117°; C3-N4-C5-O6 6°; N4-C5-C7-C8 44°; C5-C7-C8-O9 -68°; hydrogen bond N4-H···O9 2.02 Å,4.9

C=CCNC(=O)CCl:

conformer,shape,ΔE (kJ/mol)
1,C1-C2-C3-N4 -119°; C2-C3-N4-C5 -119°; C3-N4-C5-O6 -2°; N4-C5-C7-Cl8 -3°,0.0
2,C1-C2-C3-N4 122°; C2-C3-N4-C5 133°; C3-N4-C5-O6 0°; N4-C5-C7-Cl8 2°,0.1
3,C1-C2-C3-N4 122°; C2-C3-N4-C5 98°; C3-N4-C5-O6 3°; N4-C5-C7-Cl8 -1°,0.2
4,C1-C2-C3-N4 -8°; C2-C3-N4-C5 119°; C3-N4-C5-O6 4°; N4-C5-C7-Cl8 10°,0.4
5,C1-C2-C3-N4 -114°; C2-C3-N4-C5 86°; C3-N4-C5-O6 4°; N4-C5-C7-Cl8 3°,3.1

C=CCNC(=O)CN=[N+]=[N-]:

conformer,shape,ΔE (kJ/mol)
1,C1-C2-C3-N4 120°; C2-C3-N4-C5 117°; C3-N4-C5-O6 1°; N4-C5-C7-N8 0°; C5-C7-N8-N9 179°,0.0
2,C1-C2-C3-N4 5°; C2-C3-N4-C5 -106°; C3-N4-C5-O6 -4°; N4-C5-C7-N8 -5°; C5-C7-N8-N9 178°,0.2
3,C1-C2-C3-N4 119°; C2-C3-N4-C5 128°; C3-N4-C5-O6 0°; N4-C5-C7-N8 10°; C5-C7-N8-N9 90°,1.1
4,C1-C2-C3-N4 120°; C2-C3-N4-C5 121°; C3-N4-C5-O6 0°; N4-C5-C7-N8 9°; C5-C7-N8-N9 95°,1.1
5,C1-C2-C3-N4 120°; C2-C3-N4-C5 140°; C3-N4-C5-O6 -2°; N4-C5-C7-N8 10°; C5-C7-N8-N9 88°,1.2

C=CCNC(=O)COC:

conformer,shape,ΔE (kJ/mol)
1,C1-C2-C3-N4 4°; C2-C3-N4-C5 -108°; C3-N4-C5-O6 -4°; N4-C5-C7-O8 -5°; C5-C7-O8-C9 179°,0.0
2,C1-C2-C3-N4 121°; C2-C3-N4-C5 100°; C3-N4-C5-O6 3°; N4-C5-C7-O8 2°; C5-C7-O8-C9 179°,0.1
3,C1-C2-C3-N4 119°; C2-C3-N4-C5 117°; C3-N4-C5-O6 2°; N4-C5-C7-O8 19°; C5-C7-O8-C9 82°,2.2
4,C1-C2-C3-N4 120°; C2-C3-N4-C5 102°; C3-N4-C5-O6 5°; N4-C5-C7-O8 19°; C5-C7-O8-C9 82°,2.3
5,C1-C2-C3-N4 121°; C2-C3-N4-C5 96°; C3-N4-C5-O6 5°; N4-C5-C7-O8 -15°; C5-C7-O8-C9 -83°,2.6

C=CCNC(=O)COS(=O)(=O)O:

conformer,shape,ΔE (kJ/mol)
1,C1-C2-C3-N4 118°; C2-C3-N4-C5 129°; C3-N4-C5-O6 4°; N4-C5-C7-O8 -159°; C5-C7-O8-S9 -79°; hydrogen bond O12-H···O6 1.65 Å,0.0
2,C1-C2-C3-N4 119°; C2-C3-N4-C5 132°; C3-N4-C5-O6 -3°; N4-C5-C7-O8 155°; C5-C7-O8-S9 81°; hydrogen bond O12-H···O6 1.65 Å,0.1
3,C1-C2-C3-N4 -4°; C2-C3-N4-C5 96°; C3-N4-C5-O6 0°; N4-C5-C7-O8 158°; C5-C7-O8-S9 79°; hydrogen bond O12-H···O6 1.65 Å,1.0
4,C1-C2-C3-N4 -114°; C2-C3-N4-C5 81°; C3-N4-C5-O6 7°; N4-C5-C7-O8 -156°; C5-C7-O8-S9 -81°; hydrogen bond O12-H···O6 1.64 Å,3.0
5,C1-C2-C3-N4 -114°; C2-C3-N4-C5 88°; C3-N4-C5-O6 1°; N4-C5-C7-O8 159°; C5-C7-O8-S9 79°; hydrogen bond O12-H···O6 1.65 Å,3.3